Geometry of C#C[C@]1(O)OC[C@H](N)[C@@H]2CC[C@](C=C)(C(C)=O)N[C@@H]21, C14H20N2O3, computed (isolated molecules, Å, at the energy minimum):

Rotational constants (GHz): 0.573, 0.325, 0.284

39
C14H20N2O3
C 3.0199 -2.4729 -1.3846
C 2.7869 -1.5134 -0.6950
C 2.4876 -0.3079 0.0978
O 3.3931 0.7251 -0.2211
O 2.6083 -0.6930 1.4427
C 2.3242 0.3696 2.3541
C 0.8868 0.8517 2.2169
N -0.1063 -0.1321 2.6375
C 0.6837 1.3243 0.7707
C -0.7307 1.8139 0.4479
C -1.7405 0.6945 0.1865
C -1.1838 -0.3612 -0.7689
C -1.0777 0.1032 -2.2140
C -1.6648 1.1645 -2.7648
C -2.0850 -1.6038 -0.8492
C -3.5747 -1.3964 -0.8216
O -1.5907 -2.7017 -0.9774
N 0.1070 -0.8081 -0.2501
C 1.0988 0.2557 -0.2450
H 3.2277 -3.3279 -1.9793
H 4.2792 0.3710 -0.1007
H 2.5001 -0.0537 3.3412
H 3.0225 1.1946 2.1909
H 0.7756 1.7287 2.8631
H 0.1030 -0.4416 3.5787
H -0.0414 -0.9386 2.0250
H 1.3658 2.1677 0.6359
H -1.0939 2.4362 1.2678
H -0.6659 2.4523 -0.4359
H -2.6631 1.1190 -0.2109
H -1.9759 0.2052 1.1293
H -0.4692 -0.5480 -2.8357
H -1.5363 1.3835 -3.8151
H -2.2809 1.8439 -2.1920
H -4.0699 -2.3228 -1.0942
H -3.8815 -1.1001 0.1816
H -3.8628 -0.5978 -1.5036
H 0.4181 -1.6154 -0.7796
H 1.2070 0.7320 -1.2290